Computed bond lengths and angles (isolated molecules, atoms numbered as in the SMILES, hydrogens last)

**C#CCC(=O)/C=C(/O)[N+](=O)[O-]**

{"bond": "C1#C2", "length_angstrom": 1.205}
{"bond": "C2-C3", "length_angstrom": 1.457}
{"bond": "C3-C4", "length_angstrom": 1.529}
{"bond": "C4=O5", "length_angstrom": 1.207}
{"bond": "C4-C6", "length_angstrom": 1.494}
{"bond": "C6=C7", "length_angstrom": 1.331}
{"bond": "C7-O8", "length_angstrom": 1.330}
{"bond": "C7-N9", "length_angstrom": 1.472}
{"bond": "N9=O10", "length_angstrom": 1.215}
{"bond": "N9-O11", "length_angstrom": 1.227}

{"angle": "C1-C2-C3", "value_degrees": 179.3}
{"angle": "C2-C3-C4", "value_degrees": 116.0}
{"angle": "C3-C4-O5", "value_degrees": 119.4}
{"angle": "C3-C4-C6", "value_degrees": 120.8}
{"angle": "O5-C4-C6", "value_degrees": 119.5}
{"angle": "C4-C6-C7", "value_degrees": 128.0}
{"angle": "C6-C7-O8", "value_degrees": 125.6}
{"angle": "C6-C7-N9", "value_degrees": 121.6}
{"angle": "O8-C7-N9", "value_degrees": 112.8}
{"angle": "C7-N9-O10", "value_degrees": 118.6}
{"angle": "C7-N9-O11", "value_degrees": 115.7}
{"angle": "O10-N9-O11", "value_degrees": 125.7}

**C#CCC(=O)/C=C(\O)[N+](=O)[O-]**

{"bond": "C1#C2", "length_angstrom": 1.204}
{"bond": "C2-C3", "length_angstrom": 1.457}
{"bond": "C3-C4", "length_angstrom": 1.517}
{"bond": "C4=O5", "length_angstrom": 1.233}
{"bond": "C4-C6", "length_angstrom": 1.450}
{"bond": "C6=C7", "length_angstrom": 1.350}
{"bond": "C7-O8", "length_angstrom": 1.301}
{"bond": "C7-N9", "length_angstrom": 1.486}
{"bond": "N9=O10", "length_angstrom": 1.215}
{"bond": "N9-O11", "length_angstrom": 1.221}

{"angle": "C1-C2-C3", "value_degrees": 179.2}
{"angle": "C2-C3-C4", "value_degrees": 115.3}
{"angle": "C3-C4-O5", "value_degrees": 118.2}
{"angle": "C3-C4-C6", "value_degrees": 120.0}
{"angle": "O5-C4-C6", "value_degrees": 121.8}
{"angle": "C4-C6-C7", "value_degrees": 117.3}
{"angle": "C6-C7-O8", "value_degrees": 127.4}
{"angle": "C6-C7-N9", "value_degrees": 120.0}
{"angle": "O8-C7-N9", "value_degrees": 112.6}
{"angle": "C7-N9-O10", "value_degrees": 116.9}
{"angle": "C7-N9-O11", "value_degrees": 116.6}
{"angle": "O10-N9-O11", "value_degrees": 126.5}

**C#CCC(=O)/C=C(\O)c1ccncc1**

{"bond": "C1#C2", "length_angstrom": 1.205}
{"bond": "C2-C3", "length_angstrom": 1.458}
{"bond": "C3-C4", "length_angstrom": 1.522}
{"bond": "C4=O5", "length_angstrom": 1.239}
{"bond": "C4-C6", "length_angstrom": 1.436}
{"bond": "C6=C7", "length_angstrom": 1.367}
{"bond": "C7-O8", "length_angstrom": 1.323}
{"bond": "C7-C9", "length_angstrom": 1.475}
{"bond": "C9:C10", "length_angstrom": 1.394}
{"bond": "C10:C11", "length_angstrom": 1.387}
{"bond": "C11:N12", "length_angstrom": 1.336}
{"bond": "N12:C13", "length_angstrom": 1.334}
{"bond": "C13:C14", "length_angstrom": 1.390}
{"bond": "C14:C9", "length_angstrom": 1.393}

{"angle": "C1-C2-C3", "value_degrees": 179.8}
{"angle": "C2-C3-C4", "value_degrees": 116.3}
{"angle": "C3-C4-O5", "value_degrees": 116.9}
{"angle": "C3-C4-C6", "value_degrees": 120.5}
{"angle": "O5-C4-C6", "value_degrees": 122.7}
{"angle": "C4-C6-C7", "value_degrees": 119.9}
{"angle": "C6-C7-O8", "value_degrees": 122.0}
{"angle": "C6-C7-C9", "value_degrees": 123.9}
{"angle": "O8-C7-C9", "value_degrees": 114.0}
{"angle": "C7-C9-C10", "value_degrees": 122.3}
{"angle": "C7-C9-C14", "value_degrees": 119.9}
{"angle": "C10-C9-C14", "value_degrees": 117.8}
{"angle": "C9-C10-C11", "value_degrees": 118.8}
{"angle": "C10-C11-N12", "value_degrees": 123.9}

**C#CCC(=O)/C=C/O**

{"bond": "C1#C2", "length_angstrom": 1.205}
{"bond": "C2-C3", "length_angstrom": 1.459}
{"bond": "C3-C4", "length_angstrom": 1.528}
{"bond": "C4=O5", "length_angstrom": 1.215}
{"bond": "C4-C6", "length_angstrom": 1.468}
{"bond": "C6=C7", "length_angstrom": 1.340}
{"bond": "C7-O8", "length_angstrom": 1.343}

{"angle": "C1-C2-C3", "value_degrees": 179.0}
{"angle": "C2-C3-C4", "value_degrees": 114.2}
{"angle": "C3-C4-O5", "value_degrees": 119.5}
{"angle": "C3-C4-C6", "value_degrees": 116.9}
{"angle": "O5-C4-C6", "value_degrees": 123.6}
{"angle": "C4-C6-C7", "value_degrees": 119.3}
{"angle": "C6-C7-O8", "value_degrees": 126.2}

**C#CCC(=O)/C=C\O**

{"bond": "C1#C2", "length_angstrom": 1.205}
{"bond": "C2-C3", "length_angstrom": 1.458}
{"bond": "C3-C4", "length_angstrom": 1.522}
{"bond": "C4=O5", "length_angstrom": 1.236}
{"bond": "C4-C6", "length_angstrom": 1.440}
{"bond": "C6=C7", "length_angstrom": 1.358}
{"bond": "C7-O8", "length_angstrom": 1.319}

{"angle": "C1-C2-C3", "value_degrees": 179.8}
{"angle": "C2-C3-C4", "value_degrees": 116.0}
{"angle": "C3-C4-O5", "value_degrees": 117.3}
{"angle": "C3-C4-C6", "value_degrees": 120.4}
{"angle": "O5-C4-C6", "value_degrees": 122.2}
{"angle": "C4-C6-C7", "value_degrees": 119.6}
{"angle": "C6-C7-O8", "value_degrees": 124.7}

**C#CC/C(O)=C/C(=O)CB(O)O**

{"bond": "C1#C2", "length_angstrom": 1.204}
{"bond": "C2-C3", "length_angstrom": 1.457}
{"bond": "C3-C4", "length_angstrom": 1.501}
{"bond": "C4-O5", "length_angstrom": 1.323}
{"bond": "C4=C6", "length_angstrom": 1.360}
{"bond": "C6-C7", "length_angstrom": 1.440}
{"bond": "C7=O8", "length_angstrom": 1.250}
{"bond": "C7-C9", "length_angstrom": 1.497}
{"bond": "C9-B10", "length_angstrom": 1.589}
{"bond": "B10-O11", "length_angstrom": 1.354}
{"bond": "B10-O12", "length_angstrom": 1.360}

{"angle": "C1-C2-C3", "value_degrees": 179.7}
{"angle": "C2-C3-C4", "value_degrees": 114.9}
{"angle": "C3-C4-O5", "value_degrees": 111.8}
{"angle": "C3-C4-C6", "value_degrees": 125.0}
{"angle": "O5-C4-C6", "value_degrees": 123.2}
{"angle": "C4-C6-C7", "value_degrees": 120.4}
{"angle": "C6-C7-O8", "value_degrees": 121.2}
{"angle": "C6-C7-C9", "value_degrees": 119.6}
{"angle": "O8-C7-C9", "value_degrees": 119.2}
{"angle": "C7-C9-B10", "value_degrees": 113.2}
{"angle": "C9-B10-O11", "value_degrees": 122.0}
{"angle": "C9-B10-O12", "value_degrees": 117.8}
{"angle": "O11-B10-O12", "value_degrees": 120.2}